**Enthalpies of isomers (computed, isolated molecules, 298.15 K, ±1.1 kJ/mol)**

**C11H14FNO2S2**

isomer	relative enthalpy (kJ/mol)
O[C@](F)(c1ccoc1)[C@]12CCSC[C@H]1CSN2	0.0
O[C@](F)(c1ccoc1)[C@@]12CCSC[C@@H]1CSN2	7.0
O[C@](F)(c1ccoc1)[C@@]12CCSC[C@H]1CSN2	22.0
O[C@](F)(c1ccoc1)[C@]12CCSC[C@@H]1CSN2	26.3

**C8H10F3NO**

isomer	relative enthalpy (kJ/mol)
C#CCCN(C)/C=C/OC(F)(F)F	0.0
C#CCCN(C)/C=C\OC(F)(F)F	3.5

**C5H7N5O4S2**

isomer	relative enthalpy (kJ/mol)
CS(=O)(=O)/C(=C/C=N/O)ONc1nnns1	0.0
CS(=O)(=O)/C(=C/C=N\O)ONc1nnns1	5.3
CS(=O)(=O)/C(=C\C=N\O)ONc1nnns1	7.7
CS(=O)(=O)/C(=C\C=N/O)ONc1nnns1	12.1